# Calculated heats of reaction (gas phase, 298.15 K, ±0.6 kcal/mol)

reaction,type,reaction enthalpy (kcal/mol)
CC(=O)OOCP(C)C + [H][H] (hydrogen) = CC(=O)O (acetic acid) + CP(C)CO,reduction of the peroxide with hydrogen,-72.4
CC(=O)OOCP(C)C + ClCl (chlorine) = CP(C)COOC(=O)CCl + Cl (hydrogen chloride),chlorination of a saturated carbon,-21.5
CC(=O)OOCP(C)C + C (methane) = CC (ethane) + CP(C)COOC=O,exchange of groups with methane,10.2
CC(=O)OOCP(C)C + ClCl (chlorine) = CC(=O)OOC(Cl)P(C)C + Cl (hydrogen chloride),chlorination of a saturated carbon,-30.6
CC(=O)OOCS(C)=O + C (methane) = CC (ethane) + CS(=O)COOC=O,exchange of groups with methane,11.4
CC(=O)OOCS(C)=O + ClCl (chlorine) = CC(=O)OOC(Cl)S(C)=O + Cl (hydrogen chloride),chlorination of a saturated carbon,-27.0
CC(=O)OOCS(C)=O + [H][H] (hydrogen) = CC(=O)O (acetic acid) + CS(=O)CO,reduction of the peroxide with hydrogen,-77.7
CC(=O)OOCS(C)=O + ClCl (chlorine) = CS(=O)COOC(=O)CCl + Cl (hydrogen chloride),chlorination of a saturated carbon,-21.8
CC(=O)OOCc1ccc(C#N)cc1 + ClCl (chlorine) = N#Cc1ccc(COOC(=O)CCl)cc1 + Cl (hydrogen chloride),chlorination of a saturated carbon,-22.5
CC(=O)OOCc1ccc(C#N)cc1 + ClCl (chlorine) = CC(=O)OOCc1ccc(C#N)c(Cl)c1 + Cl (hydrogen chloride),chlorination of the aromatic ring,-27.2
CC(=O)OOCc1ccc(C#N)cc1 + O (water) = CC(=O)OOCc1ccc(C(N)=O)cc1,addition of water to the C≡N bond,-17.7
CC(=O)OOCc1ccc(C#N)cc1 + C (methane) = COOC(C)=O + Cc1ccc(C#N)cc1,exchange of groups with methane,4.2
CC(=O)OOCc1ccc(F)cc1 + C (methane) = CC (ethane) + O=COOCc1ccc(F)cc1,exchange of groups with methane,10.2
CC(=O)OOCc1ccc(F)cc1 + O[N+](=O)[O-] (nitric acid) = CC(=O)OOCc1ccc(F)c([N+](=O)[O-])c1 + O (water),nitration of the aromatic ring with nitric acid,-23.4
CC(=O)OOCc1ccc(F)cc1 + ClCl (chlorine) = CC(=O)OOCc1ccc(F)c(Cl)c1 + Cl (hydrogen chloride),chlorination of the aromatic ring,-26.7
CC(=O)OOCc1ccc(F)cc1 + ClCl (chlorine) = O=C(CCl)OOCc1ccc(F)cc1 + Cl (hydrogen chloride),chlorination of a saturated carbon,-22.4
CC(=O)OOCc1ccc([N+](=O)[O-])cc1 + ClCl (chlorine) = CC(=O)OOC(Cl)c1ccc([N+](=O)[O-])cc1 + Cl (hydrogen chloride),chlorination of a saturated carbon,-29.6
CC(=O)OOCc1ccc([N+](=O)[O-])cc1 + O[N+](=O)[O-] (nitric acid) = CC(=O)OOCc1ccc([N+](=O)[O-])c([N+](=O)[O-])c1 + O (water),nitration of the aromatic ring with nitric acid,-19.1
CC(=O)OOCc1ccc([N+](=O)[O-])cc1 + [H][H] (hydrogen) = CC(=O)O (acetic acid) + O=[N+]([O-])c1ccc(CO)cc1,reduction of the peroxide with hydrogen,-73.7
CC(=O)OOCc1ccc([N+](=O)[O-])cc1 + ClCl (chlorine) = CC(=O)OOCc1ccc([N+](=O)[O-])c(Cl)c1 + Cl (hydrogen chloride),chlorination of the aromatic ring,-22.1
CC(=O)OOCc1cccs1 + O[N+](=O)[O-] (nitric acid) = CC(=O)OOCc1cc([N+](=O)[O-])cs1 + O (water),nitration of the aromatic ring with nitric acid,-28.4
CC(=O)OOCc1cccs1 + C (methane) = COOC(C)=O + Cc1cccs1 (2-methylthiophene),exchange of groups with methane,4.4
CC(=O)OOCc1cccs1 + [H][H] (hydrogen) = CC(=O)O (acetic acid) + OCc1cccs1 (2-hydroxymethylthiophene),reduction of the peroxide with hydrogen,-74.1
CC(=O)OOCc1cccs1 + ClCl (chlorine) = CC(=O)OOC(Cl)c1cccs1 + Cl (hydrogen chloride),chlorination of a saturated carbon,-29.4
CCCC(=O)OOC + C (methane) = CC (ethane) + CCC(=O)OOC,exchange of groups with methane,2.9
CCCC(=O)OOC + [H][H] (hydrogen) = CCCC(=O)O + CO (methanol),reduction of the peroxide with hydrogen,-73.5
CCCC(=O)OOC + ClCl (chlorine) = CCCC(=O)OOCCl + Cl (hydrogen chloride),chlorination of a saturated carbon,-29.7
CCCC(=O)OOC + C (methane) = CCC (propane) + COOC(C)=O,exchange of groups with methane,3.1
CCCOOC(C)=O + ClCl (chlorine) = CCC(Cl)OOC(C)=O + Cl (hydrogen chloride),chlorination of a saturated carbon,-32.6
CCCOOC(C)=O + C (methane) = CCC (propane) + COOC(C)=O,exchange of groups with methane,5.8
CCCOOC(C)=O + C (methane) = CC (ethane) + CCOOC(C)=O,exchange of groups with methane,2.5
CCCOOC(C)=O + ClCl (chlorine) = CC(=O)OOCCCCl + Cl (hydrogen chloride),chlorination of a saturated carbon,-29.7
COC(=O)COOC(C)=O + C (methane) = CC (ethane) + COC(=O)COOC=O,exchange of groups with methane,9.3
COC(=O)COOC(C)=O + ClCl (chlorine) = CC(=O)OOCC(=O)OCCl + Cl (hydrogen chloride),chlorination of a saturated carbon,-25.9
COC(=O)COOC(C)=O + O (water) = CC(=O)OOCC(=O)O + CO (methanol),hydrolysis of the C(=O)-O bond,4.1
COC(=O)COOC(C)=O + [H][H] (hydrogen) = CC(=O)O (acetic acid) + COC(=O)CO,reduction of the peroxide with hydrogen,-77.9
COCCOOC(C)=O + ClCl (chlorine) = COCCOOC(=O)CCl + Cl (hydrogen chloride),chlorination of a saturated carbon,-20.4
COCCOOC(C)=O + ClCl (chlorine) = CC(=O)OOCCOCCl + Cl (hydrogen chloride),chlorination of a saturated carbon,-30.8
COCCOOC(C)=O + [H][H] (hydrogen) = CC(=O)O (acetic acid) + COCCO,reduction of the peroxide with hydrogen,-74.8
COCCOOC(C)=O + C (methane) = CCOOC(C)=O + COC (dimethyl ether),exchange of groups with methane,5.4
COOC(=O)CB(O)O + ClCl (chlorine) = O=C(CB(O)O)OOCCl + Cl (hydrogen chloride),chlorination of a saturated carbon,-27.2
COOC(=O)CB(O)O + ClCl (chlorine) = COOC(=O)C(Cl)B(O)O + Cl (hydrogen chloride),chlorination of a saturated carbon,-22.7
COOC(=O)CB(O)O + C (methane) = CCB(O)O + COOC=O,exchange of groups with methane,13.7
COOC(=O)CB(O)O + [H][H] (hydrogen) = CO (methanol) + O=C(O)CB(O)O,reduction of the peroxide with hydrogen,-75.7
COOC(=O)CC#N + O (water) = COOC(=O)CC(N)=O,addition of water to the C≡N bond,-22.8
COOC(=O)CC#N + C (methane) = C#N (hydrogen cyanide) + CCC(=O)OOC,exchange of groups with methane,3.6
COOC(=O)CC#N + [H][H] (hydrogen) = CO (methanol) + N#CCC(=O)O,reduction of the peroxide with hydrogen,-74.2
COOC(=O)CC#N + ClCl (chlorine) = COOC(=O)C(Cl)C#N + Cl (hydrogen chloride),chlorination of a saturated carbon,-18.9